Interaction energies, calculated (isolated molecules, molecules kept rigid in the shapes that they have in contact, zero with the same shapes far apart, ±0.4 kJ/mol)

OCBr and CC(N)=O (acetamide), Br···H

distance (Å): interaction energy (kJ/mol)
- 2.16: -29
- 2.36: -58
- 2.56: -65
- 2.76: -61
- 2.96: -53
- 3.26: -41
- 3.56: -31
- 4.06: -19
- 4.56: -12
- 5.56: -6
- 6.56: -3
- 8.56: -1

C=CC1CC1 and COC (dimethyl ether), C···C

- 3.31: -6
- 3.51: -12
- 3.71: -14
- 3.91: -13
- 4.11: -11
- 4.41: -9
- 4.71: -6
- 5.21: -4
- 5.71: -2
- 6.71: -1
- 7.71: 0
- 9.71: 0

COC(=S)CS and CC(N)=O (acetamide), S···H

- 2.19: -13
- 2.39: -25
- 2.59: -28
- 2.79: -27
- 2.99: -24
- 3.29: -19
- 3.59: -14
- 4.09: -9
- 4.59: -6
- 5.59: -3
- 6.59: -2
- 8.59: -1

BrC[C@@H]1CO1 and CNC (dimethylamine), Br···C

- 3.93: -10
- 4.13: -19
- 4.33: -21
- 4.53: -20
- 4.73: -18
- 5.03: -14
- 5.33: -10
- 5.83: -6
- 6.33: -4
- 7.33: -2
- 8.33: -1
- 10.33: 0

[OH-] (hydroxide) and C1CCCCC1 (cyclohexane), O···H

- 1.66: -43
- 1.86: -56
- 2.06: -59
- 2.26: -57
- 2.46: -53
- 2.76: -45
- 3.06: -37
- 3.56: -25
- 4.06: -17
- 5.06: -8
- 6.06: -5
- 8.06: -2

C=C[C@@H](C)C=O and c1cnc[nH]1, O···N

- 2.53: -15
- 2.73: -27
- 2.93: -30
- 3.13: -28
- 3.33: -25
- 3.63: -20
- 3.93: -15
- 4.43: -10
- 4.93: -7
- 5.93: -3
- 6.93: -2
- 8.93: -1